Bonds broken and formed (calculated, gas phase, 298.15 K, bond dissociation enthalpies in kJ/mol, ±2 kJ/mol):

COC1COC(C(N)=O)C1 + chlorine (ClCl) -> hydrogen chloride (Cl) + COC1CC(C(N)=O)OC1Cl; broken H-C in COC1COC(C(N)=O)C1 399, Cl-Cl in chlorine (ClCl) 242; formed H-Cl in hydrogen chloride (Cl) 431, C-Cl in COC1CC(C(N)=O)OC1Cl 347; ΔH 641 - 778 = -137 kJ/mol

COC1COC(C=O)C1 + hydrogen sulfide (S) -> COC1COC(S)C1 + formaldehyde (C=O); broken C-C in COC1COC(C=O)C1 335, S-H in hydrogen sulfide (S) 380; formed C-S in COC1COC(S)C1 300, C-H in formaldehyde (C=O) 368; ΔH 715 - 668 = 47 kJ/mol